Bond dissociation enthalpy by substituent, computed (isolated molecules, 298.15 K, from a machine-learned potential, ±0.5 kcal/mol)

| substituent | molecule | product | bond dissociation enthalpy (kcal/mol) |
| --- | --- | --- | --- |
| ethynyl | C#CCC(=O)CC(O)CC#C | C#CC[CH]CC(=O)CC#C + [OH] | 98.1 |
| acetoxy | C#CCC(O)CC(=O)COC(C)=O | C#CC[CH]CC(=O)COC(C)=O + [OH] | 99.5 |
| 2-thienyl | C#CCC(O)CC(=O)Cc1cccs1 | C#CC[CH]CC(=O)Cc1cccs1 + [OH] | 97.2 |
| H | C#CCC(O)CC(C)=O | C#CC[CH]CC(C)=O + [OH] | 99.0 |
| 2-oxopropyl | C#CCC(O)CC(=O)CCC(C)=O | C#CC[CH]CC(=O)CCC(C)=O + [OH] | 99.2 |
| methyl | C#CCC(O)CC(=O)CC | C#CC[CH]CC(=O)CC + [OH] | 99.3 |

| substituent | molecule | product | bond dissociation enthalpy (kcal/mol) |
| --- | --- | --- | --- |
| phenyl | O=C(CC(=O)c1ccccc1)c1ccccc1 | O=[C]c1ccccc1 + [CH2]C(=O)c1ccccc1 | 78.5 |
| H | O=CCC(=O)c1ccccc1 | [CH]=O + [CH2]C(=O)c1ccccc1 | 76.5 |
| methyl | CC(=O)CC(=O)c1ccccc1 | C[C]=O + [CH2]C(=O)c1ccccc1 | 77.6 |
| mercapto | O=C(S)CC(=O)c1ccccc1 | O=[C]S + [CH2]C(=O)c1ccccc1 | 74.6 |
| methoxy | COC(=O)CC(=O)c1ccccc1 | CO[C]=O + [CH2]C(=O)c1ccccc1 | 86.5 |
| dimethylphosphino | CP(C)C(=O)CC(=O)c1ccccc1 | CP(C)[C]=O + [CH2]C(=O)c1ccccc1 | 71.4 |

| substituent | molecule | product | bond dissociation enthalpy (kcal/mol) |
| --- | --- | --- | --- |
| carbamoyl | COCC(O)CC(N)=O | COC[CH]CC(N)=O + [OH] | 97.5 |
| phenyl | COCC(O)Cc1ccccc1 | COC[CH]Cc1ccccc1 + [OH] | 97.7 |
| methylsulfonyl | COCC(O)CS(C)(=O)=O | COC[CH]CS(C)(=O)=O + [OH] | 96.9 |
| aminomethyl | COCC(O)CCN | COC[CH]CCN + [OH] | 98.1 |
| 2-furyl | COCC(O)Cc1ccco1 | COC[CH]Cc1ccco1 + [OH] | 98.1 |
| cyclopropyl | COCC(O)CC1CC1 | COC[CH]CC1CC1 + [OH] | 97.8 |
| chloro | COCC(O)CCl | COC[CH]CCl + [OH] | 96.3 |
| fluoro | COCC(O)CF | COC[CH]CF + [OH] | 97.8 |
| H | COCC(C)O | C[CH]COC + [OH] | 98.0 |
| ethyl | CCCC(O)COC | CCC[CH]COC + [OH] | 98.0 |
| nitro | COCC(O)C[N+](=O)[O-] | COC[CH]C[N+](=O)[O-] + [OH] | 96.5 |
| mercapto | COCC(O)CS | COC[CH]CS + [OH] | 96.3 |